## Electron affinities of radicals (calculated, isolated molecules, 298.15 K, from a machine-learned potential, ±0.6 kcal/mol)

radical,anion,electron affinity (kcal/mol)
[CH2]C(=O)NC1CCCCC1=O,[CH2-]C(=O)NC1CCCCC1=O,37.1
CC(=O)[N]C1CCCCC1=O,CC(=O)[N-]C1CCCCC1=O,68.0
CC(=O)N[C]1CCCCC1=O,CC(=O)N[C-]1CCCCC1=O,38.4
CC(=O)NC1CCC[CH]C1=O,CC(=O)NC1CCC[CH-]C1=O,48.9
[CH2]C(=O)OC1CC(C#N)CCC1=O,[CH2-]C(=O)OC1CC(C#N)CCC1=O,54.9
CC(=O)O[C]1CC(C#N)CCC1=O,CC(=O)O[C-]1CC(C#N)CCC1=O,55.7
CC(=O)OC1C[C](C#N)CCC1=O,CC(=O)OC1C[C-](C#N)CCC1=O,44.5
CC(=O)OC1CC(C#N)C[CH]C1=O,CC(=O)OC1CC(C#N)C[CH-]C1=O,54.1
[CH2]C(=O)OC1CC(C(=O)O)CCC1=O,[CH2-]C(=O)OC1CC(C(=O)O)CCC1=O,50.4
CC(=O)O[C]1CC(C(=O)O)CCC1=O,CC(=O)O[C-]1CC(C(=O)O)CCC1=O,45.4
CC(=O)OC1C[C](C(=O)O)CCC1=O,CC(=O)OC1C[C-](C(=O)O)CCC1=O,50.8
CC(=O)OC1CC(C([O])=O)CCC1=O,CC(=O)OC1CC(C(=O)[O-])CCC1=O,91.0
CC(=O)OC1CC(C(=O)O)C[CH]C1=O,CC(=O)OC1CC(C(=O)O)C[CH-]C1=O,49.3
[CH2]C(=O)OC1CC(C(C)=O)CCC1=O,[CH2-]C(=O)OC1CC(C(C)=O)CCC1=O,54.0
CC(=O)O[C]1CC(C(C)=O)CCC1=O,CC(=O)O[C-]1CC(C(C)=O)CCC1=O,46.1
CC(=O)OC1C[C](C(C)=O)CCC1=O,CC(=O)OC1C[C-](C(C)=O)CCC1=O,49.0
[CH2]C(=O)C1CCC(=O)C(OC(C)=O)C1,[CH2-]C(=O)C1CCC(=O)C(OC(C)=O)C1,52.5
CC(=O)OC1CC(C(C)=O)C[CH]C1=O,CC(=O)OC1CC(C(C)=O)C[CH-]C1=O,49.5
[CH2]C(=O)OC1CC(C(C)C)CCC1=O,[CH2-]C(=O)OC1CC(C(C)C)CCC1=O,47.1
CC(=O)O[C]1CC(C(C)C)CCC1=O,CC(=O)O[C-]1CC(C(C)C)CCC1=O,40.7
CC(=O)OC1CC(C(C)C)C[CH]C1=O,CC(=O)OC1CC(C(C)C)C[CH-]C1=O,44.7
[CH2]C(=O)OC1CC(C(N)=O)CCC1=O,[CH2-]C(=O)OC1CC(C(N)=O)CCC1=O,58.2
CC(=O)O[C]1CC(C(N)=O)CCC1=O,CC(=O)O[C-]1CC(C(N)=O)CCC1=O,47.4
CC(=O)OC1C[C](C(N)=O)CCC1=O,CC(=O)OC1C[C-](C(N)=O)CCC1=O,45.8
CC(=O)OC1CC(C([NH])=O)CCC1=O,CC(=O)OC1CC(C([NH-])=O)CCC1=O,78.8
CC(=O)OC1CC(C(N)=O)C[CH]C1=O,CC(=O)OC1CC(C(N)=O)C[CH-]C1=O,49.0
[CH2]C(=O)OC1CC(C=O)CCC1=O,[CH2-]C(=O)OC1CC(C=O)CCC1=O,50.5
CC(=O)O[C]1CC(C=O)CCC1=O,CC(=O)O[C-]1CC(C=O)CCC1=O,47.2
CC(=O)OC1C[C](C=O)CCC1=O,CC(=O)OC1C[C-](C=O)CCC1=O,51.9
CC(=O)OC1CC(C=O)C[CH]C1=O,CC(=O)OC1CC(C=O)C[CH-]C1=O,50.5
[CH2]C(=O)OC1CC(CN)CCC1=O,[CH2-]C(=O)OC1CC(CN)CCC1=O,47.4
CC(=O)O[C]1CC(CN)CCC1=O,CC(=O)O[C-]1CC(CN)CCC1=O,42.4
CC(=O)OC1CC(C[NH])CCC1=O,CC(=O)OC1CC(C[NH-])CCC1=O,27.3
CC(=O)OC1CC(CN)C[CH]C1=O,CC(=O)OC1CC(CN)C[CH-]C1=O,47.5
[CH2]C(=O)OC1CC(CO)CCC1=O,[CH2-]C(=O)OC1CC(CO)CCC1=O,50.5
CC(=O)O[C]1CC(CO)CCC1=O,CC(=O)O[C-]1CC(CO)CCC1=O,43.9
CC(=O)OC1CC(C[O])CCC1=O,CC(=O)OC1CC(C[O-])CCC1=O,56.0
CC(=O)OC1CC(CO)C[CH]C1=O,CC(=O)OC1CC(CO)C[CH-]C1=O,50.0
[CH2]C(=O)OC1CC(S)CCC1=O,[CH2-]C(=O)OC1CC(S)CCC1=O,46.9
CC(=O)O[C]1CC(S)CCC1=O,CC(=O)O[C-]1CC(S)CCC1=O,46.4
CC(=O)OC1CC([S])CCC1=O,CC(=O)OC1CC([S-])CCC1=O,61.8
CC(=O)OC1CC(S)C[CH]C1=O,CC(=O)OC1CC(S)C[CH-]C1=O,50.6
[CH2]C(=O)OC1CCC(=O)C(C#N)C1,[CH2-]C(=O)OC1CCC(=O)C(C#N)C1,56.1
CC(=O)OC1C[CH]C(=O)C(C#N)C1,CC(=O)OC1C[CH-]C(=O)C(C#N)C1,54.0
CC(=O)OC1CCC(=O)[C](C#N)C1,CC(=O)OC1CCC(=O)[C-](C#N)C1,64.6
[CH2]C(=O)OC1CCC(=O)C(C(C)=O)C1,[CH2-]C(=O)OC1CCC(=O)C(C(C)=O)C1,48.9
CC(=O)OC1C[CH]C(=O)C(C(C)=O)C1,CC(=O)OC1C[CH-]C(=O)C(C(C)=O)C1,51.9
CC(=O)OC1CCC(=O)[C](C(C)=O)C1,CC(=O)OC1CCC(=O)[C-](C(C)=O)C1,65.6
[CH2]C(=O)C1CC(OC(C)=O)CCC1=O,[CH2-]C(=O)C1CC(OC(C)=O)CCC1=O,55.1